# Calculated geometry (isolated molecules, Å, at the energy minimum)

16
C6H6N2OS
C 2.3549 -0.4382 0.1901
C -0.0314 -0.3036 0.0742
H -0.5475 2.0704 -1.4378
C -1.1138 1.9568 -0.5140
H -0.5850 2.4954 0.2716
C -1.2718 0.5001 -0.1570
N 2.3223 -1.7327 0.4970
S -1.3533 -2.7597 0.6023
C 1.2078 0.3095 -0.0283
H -2.1039 2.3812 -0.6409
H 1.2949 1.3567 -0.2737
H 3.3403 -0.0016 0.1217
N 1.1557 -2.3439 0.5995
C 0.0038 -1.6807 0.4007
H -2.2869 -1.8298 0.3610
O -2.3861 0.0200 -0.0665

Structure: CC(=O)c1ccnnc1S

14
C5H5N3O
N 1.0221 0.5815 -2.0506
H 0.6330 1.4509 1.6357
C 1.5456 1.9457 -0.2743
N 0.2417 -0.1598 -1.2786
H -2.0643 -2.4384 0.8685
C 0.7542 1.2193 0.5889
C -1.4692 -1.8890 0.1472
N 1.6717 1.6237 -1.5681
C 0.1036 0.1420 0.0141
O -0.9336 -0.4933 2.0148
H -0.7230 -2.5347 -0.3126
H -2.0935 -1.5158 -0.6632
C -0.7965 -0.7444 0.8378
H 2.1082 2.8124 0.0404

Structure: CC(=O)c1ccnnn1

25
C10H11NO2S
C 1.0915 -0.4613 0.8737
H 2.2791 -1.6087 -2.9825
H -3.2804 3.2845 0.0049
O -0.1085 -0.0363 -1.8697
C 1.3841 -1.0903 -0.3361
C 0.7534 -0.8758 -1.6592
H 0.6513 -1.4829 -3.6847
H -0.6369 0.8789 -0.4695
C -2.9011 2.2906 0.1818
S 2.0936 -1.0412 2.1328
C 0.1367 0.5789 1.3817
H -3.0757 1.5835 -0.6155
C 1.2152 -1.7505 -2.7974
H -3.2758 2.3930 2.3803
C -2.9018 1.7594 1.5918
C 2.4380 -2.0426 -0.1834
O 0.1822 0.8709 2.5707
H -1.1385 3.0576 1.2988
C 2.9099 -2.1130 1.0935
H 1.0564 -2.8021 -2.5609
C -1.6162 2.1587 0.9355
H 3.6981 -2.7447 1.4675
H -3.0651 0.7015 1.7260
H 2.8275 -2.6434 -0.9891
N -0.7169 1.1353 0.5090

Structure: CC(=O)c1ccsc1C(=O)NC1CC1

25
C10H8N4O2S
C 2.1201 0.1600 -1.5519
H 2.9594 -0.3271 -2.0220
H -3.7540 3.3969 0.7065
C -0.8794 0.0328 0.7151
C 1.8512 1.4907 -1.6910
H 3.0214 -2.5460 -1.4125
H 2.3976 2.2182 -2.2671
H -5.1583 1.3562 -0.0069
C -2.1174 0.8510 0.6041
N 1.7786 -0.7890 2.5784
C 1.2201 -1.9601 -0.4025
C 1.1602 -0.5060 -0.7400
O -0.3783 0.2662 2.0967
C -4.1101 1.3532 0.2332
H 3.2307 -2.0799 0.2769
O 0.2185 -2.5827 -0.1115
C 0.7521 -0.2981 2.3450
H -1.1358 -1.0188 0.6363
S 0.4588 1.9599 -0.8257
H 2.4770 -3.6449 -0.1245
N -3.4294 2.4537 0.5931
N -2.1397 2.1520 0.8362
C 2.5770 -2.6055 -0.4192
C 0.1867 0.3577 -0.2762
N -3.3071 0.3094 0.2295

Structure: CC(=O)c1ccsc1[C@@H](OC#N)c1nc[nH]n1

22
C7H8F3N3O
C 1.5723 -2.7494 0.5035
F 2.8350 2.3805 -0.4661
C 1.2746 0.2027 -0.0148
H 2.3227 0.0321 0.1497
H 2.1153 -2.7225 -0.4413
C -0.9805 0.1185 -0.2437
C 0.2005 -0.6585 0.0280
F 1.1154 3.5268 -1.1018
O -0.8084 -2.7164 0.4733
H -1.1573 2.2976 -0.6607
F 1.4775 3.1964 0.9836
H -2.3581 -1.2797 0.1288
C -0.5923 1.4171 -0.4264
H 2.1736 -2.2276 1.2475
H 1.4242 -3.7798 0.8095
H -3.6166 0.5845 0.7028
C 0.2300 -2.0842 0.3416
N -3.2840 0.5439 -0.2542
N 0.8002 1.4463 -0.3124
N -2.2489 -0.4125 -0.3786
H -4.0491 0.2509 -0.8439
C 1.5540 2.6332 -0.2244

Structure: CC(=O)c1cn(C(F)(F)F)cc1NN

43
C17H19N5O2
C 2.9108 -0.1330 -2.5347
C -1.3384 4.8043 2.0495
H 1.2482 -2.3007 2.7756
H 1.9538 -3.2400 1.4502
N -0.8173 2.5263 1.5903
C -0.4494 -4.1189 -3.6413
H 1.0175 -5.3794 -3.5766
C -1.6219 3.3849 2.0979
N 0.0060 -3.2323 -2.5992
O 0.0602 -5.4178 -3.5140
H 1.3445 -2.0250 -3.7115
C -0.2460 5.4364 1.4833
H 3.5671 0.6793 -2.2402
H -0.1780 -3.6604 -4.5932
N -0.4240 6.7544 1.6929
H 3.5028 -0.9707 -2.9009
H -1.0705 -4.0416 -0.9421
H 0.1795 7.5047 1.4143
C -0.3602 -3.3038 -1.2739
H 0.7031 0.5337 0.8214
C -2.2455 0.4554 2.0576
H -1.5296 -4.2175 -3.5819
C -1.9406 -0.9115 1.8469
H -3.1634 0.8562 2.4516
H -3.0525 5.8030 3.1028
N -1.5577 7.0464 2.3584
H 2.1117 -1.4804 1.4714
C -0.6667 -0.9855 1.3173
H -2.5507 3.0888 2.5908
H -0.4954 -3.0401 1.2304
N -0.1991 0.2890 1.2046
H 0.6089 5.0377 0.9683
H -2.5762 -1.7554 2.0581
C -2.1149 5.8617 2.5761
C 1.4480 -2.3086 1.7050
C -1.1387 1.1806 1.6477
O 2.2027 0.0729 -0.2877
C 0.3136 -2.3504 -0.5591
C 0.1304 -2.1949 0.9323
H 2.2641 0.2029 -3.3453
C 0.9286 -2.2504 -2.7441
C 2.0804 -0.5401 -1.3386
C 1.1549 -1.6604 -1.5103

Structure: CC(=O)c1cn(CO)cc1[C@@H](C)c1ccc(/N=C/c2cn[nH]c2)[nH]1